**Electron affinities of radicals, computed (isolated molecules, 298.15 K, from a machine-learned potential, ±0.5 kcal/mol)**

radical: anion | electron affinity (kcal/mol)
CCC([O])Cc1ccc([N+](=O)[O-])cc1: CCC([O-])Cc1ccc([N+](=O)[O-])cc1 | 61.8
[CH2]C(=O)OC(O)CC: [CH2-]C(=O)OC(O)CC | 49.1
CCC([O])c1ccc(N)cc1: CCC([O-])c1ccc(N)cc1 | 50.5
CCC(O)c1ccc([NH])cc1: CCC(O)c1ccc([NH-])cc1 | 42.5
CCCC([O])COC: CCCC([O-])COC | 48.8